Computed bonds broken and formed (gas phase, 298.15 K, bond dissociation enthalpies in kcal/mol, from a machine-learned potential, ±0.6 kcal/mol)

O=C(CCl)C(=O)c1ccccc1 + OO → O=C(O)CCl + O=C(O)c1ccccc1: ΔH -94.6 kcal/mol
  broken: C-C in O=C(CCl)C(=O)c1ccccc1 72.1, O-O in OO 50.1
  formed: C-O in O=C(O)CCl 107.3, C-O in O=C(O)c1ccccc1 109.5